## Geometry (computed, isolated molecules, Å, at the energy minimum)

### C=C[C@H](F)N/C=C\Oc1ccccc1, C11H12FNO

26
C11H12FNO
C -1.4433 0.2054 0.5546
H -0.4102 -2.1539 -2.3256
C -0.3272 -2.6050 -1.3474
H 1.8845 4.5933 -2.2362
C -0.0237 -3.9492 -1.1913
H 2.2015 4.5547 0.1827
N -0.1366 2.1553 0.0486
C -0.5357 -1.8146 -0.2211
H 0.3002 -5.5576 0.1987
H 0.4345 3.4535 -2.0736
H -0.0587 -4.1303 2.1877
C -0.1376 -3.7086 1.1957
H 0.1368 -4.5629 -2.0663
C -0.4360 -2.3550 1.0553
C -1.1128 1.4767 0.7746
C 1.4098 3.9854 -0.2850
C 0.0678 -4.5095 0.0808
H -0.1684 3.8558 1.1743
O -0.8089 -0.4894 -0.4524
H 0.4413 1.5543 -0.5208
H -1.6542 2.0533 1.5090
F 1.4047 2.7540 1.6975
C 0.5523 3.2126 0.6671
H -0.5686 -1.7280 1.9244
C 1.2337 4.0085 -1.6035
H -2.2450 -0.2989 1.0723

Rotational constants (GHz): 1.570, 0.274, 0.261

### C=C[C@H](F)N/C=C\c1ccc(C)cc1, C12H14FN

28
C12H14FN
H 1.4770 -1.5384 -2.3573
H 2.4358 1.2549 4.7054
C 2.0077 -1.1688 -0.3989
C 2.7498 1.1014 3.6838
C -4.2560 1.0155 -1.4417
C -1.0610 -0.6804 -0.2542
C 2.9380 -0.3533 1.6650
H 1.0280 -0.0604 1.0042
H -0.7152 -1.1917 0.6340
H -4.3016 1.9429 -2.0107
H 3.2299 1.9192 3.1681
C 2.5500 -0.0669 3.0816
C -2.3463 -0.1476 -0.2728
H 2.9921 -1.5884 -0.5585
H -0.1480 0.0502 -3.4216
H -2.4166 0.9913 -3.4461
C 1.1266 -1.1510 -1.4104
H -2.9633 -0.2202 0.6139
C -2.8581 0.4659 -1.4127
C -0.7619 -0.0082 -2.5321
C -0.2364 -0.6095 -1.3816
F 3.6023 0.7597 1.1317
C -2.0427 0.5224 -2.5446
H -4.6202 1.2142 -0.4355
H 2.0715 -0.8900 3.5965
H -4.9416 0.3083 -1.9101
H 3.6578 -1.1718 1.6077
N 1.8025 -0.6993 0.8968

Rotational constants (GHz): 1.348, 0.298, 0.265

### C=C[C@H](F)N/C=C/c1ccncc1, C10H11FN2

24
C10H11FN2
H 1.4240 -3.8162 -1.6299
H -3.3127 3.4388 -0.7857
C -2.3621 3.0648 2.2838
C -1.9977 1.8844 -0.1239
H -1.0569 1.5713 3.0956
C 1.6768 -1.6554 -1.4448
F 2.7559 -0.7684 -1.3619
H 1.1459 -1.3816 -2.3582
N 0.7942 -1.4958 -0.3522
C -0.4536 0.1635 0.8866
N -2.9900 3.6058 1.2376
H 3.7848 -4.4181 -1.4580
H -1.9201 1.4492 -1.1104
C 0.0269 -0.3457 -0.2565
H -0.1675 -0.2954 1.8268
C 3.4743 -3.3849 -1.4172
C -1.3293 1.3279 0.9716
C -2.7946 3.0035 0.0592
H 1.1334 -1.8734 0.5190
H 4.2344 -2.6276 -1.3009
C -1.5388 1.9498 2.2042
H -2.5245 3.5505 3.2378
C 2.1886 -3.0600 -1.5096
H -0.1914 0.1130 -1.2130

Rotational constants (GHz): 3.130, 0.259, 0.253

### C=C[C@H](N)N/C=C\B(O)O, C5H11BN2O2

21
C5H11BN2O2
H -0.0145 -2.1190 -1.3417
H -1.5644 -0.0407 0.9557
C -1.8585 -1.0793 1.0216
C 0.0799 0.4168 -1.2737
N 0.5678 -0.4399 -0.3334
H 1.1803 2.5689 1.8342
B 0.5054 2.5875 0.0133
O 0.9469 1.9406 1.1475
H 2.0396 -2.5517 -0.1978
H -0.2922 -0.0899 -2.1592
H -0.3128 2.2700 -2.0910
H -1.4545 -3.0814 0.5289
C -1.1395 -2.0472 0.4577
H 0.1685 4.3601 -0.7320
H 0.8141 -0.0204 0.5528
O 0.4863 3.9587 0.0758
H -2.7675 -1.3088 1.5580
C 0.0601 1.7717 -1.2047
C 0.1455 -1.8275 -0.2995
N 1.1476 -2.7188 0.2484
H 1.2618 -2.5496 1.2395

Rotational constants (GHz): 2.464, 0.646, 0.625